## Calculated reaction energies (isolated molecules, 298.15 K, from a machine-learned potential, ±0.7 kcal/mol)

reaction,heat of reaction (kcal/mol)
Cc1cocc1C(=O)O + methylamine (CN) = CNC(=O)c1cocc1C + water (O),-5.1
Cc1cocc1C(=O)O + chlorine (ClCl) = Cc1c(C(=O)O)coc1Cl + hydrogen chloride (Cl),-26.7
Cc1cocc1C(=O)O + chlorine (ClCl) = O=C(O)c1cocc1CCl + hydrogen chloride (Cl),-26.7
Cc1cocc1C(=O)O + nitric acid (O[N+](=O)[O-]) = Cc1coc([N+](=O)[O-])c1C(=O)O + water (O),-20.4
NCc1cccc(Oc2csnn2)c1 + chlorine (ClCl) = NCc1cccc(Oc2csnn2)c1Cl + hydrogen chloride (Cl),-28.7
NCc1cccc(Oc2csnn2)c1 + chlorine (ClCl) = NCc1cccc(Oc2nnsc2Cl)c1 + hydrogen chloride (Cl),-22.9
NCc1cccc(Oc2csnn2)c1 + nitric acid (O[N+](=O)[O-]) = NCc1cc(Oc2csnn2)ccc1[N+](=O)[O-] + water (O),-29.3
NCc1cccc(Oc2csnn2)c1 + chlorine (ClCl) = NC(Cl)c1cccc(Oc2csnn2)c1 + hydrogen chloride (Cl),-33.9
c1cc(-c2cnc[nH]2)ccn1 + nitric acid (O[N+](=O)[O-]) = O=[N+]([O-])c1nc[nH]c1-c1ccncc1 + water (O),-25.3
c1cc(-c2cnc[nH]2)ccn1 + chlorine (ClCl) = Clc1cc(-c2cnc[nH]2)ccn1 + hydrogen chloride (Cl),-30.9
c1cc(-c2cnc[nH]2)ccn1 + nitric acid (O[N+](=O)[O-]) = O=[N+]([O-])c1cc(-c2cnc[nH]2)ccn1 + water (O),-28.9
c1cc(-c2cnc[nH]2)ccn1 + chlorine (ClCl) = Clc1nc[nH]c1-c1ccncc1 + hydrogen chloride (Cl),-27.7
CC(=O)N1CC(C(N)=O)CC1=O + water (O) = CC(=O)N1CC(C(=O)O)CC1=O + ammonia (N),1.6
CC(=O)N1CC(C(N)=O)CC1=O + chlorine (ClCl) = CC(=O)N1CC(C(N)=O)C(Cl)C1=O + hydrogen chloride (Cl),-26.4
CC(=O)N1CC(C(N)=O)CC1=O + methane (C) = CC(=O)N1CC(C)CC1=O + formamide (NC=O),7.1
CC(=O)N1CC(C(N)=O)CC1=O + chlorine (ClCl) = CC(=O)N1CC(Cl)(C(N)=O)CC1=O + hydrogen chloride (Cl),-30.0
CCC(CC=O)C(F)(F)F + hydrogen cyanide (C#N) = CCC(CC(O)C#N)C(F)(F)F,-11.2
CCC(CC=O)C(F)(F)F + methane (C) = CCC(C)CC=O + fluoroform (FC(F)F),8.9
CCC(CC=O)C(F)(F)F + methylamine (CN) = CCC(CC=NC)C(F)(F)F + water (O),-4.8
CCC(CC=O)C(F)(F)F + methane (C) = acetaldehyde (CC=O) + CCC(C)C(F)(F)F,1.2
CCCC(=O)C=CCC(F)(F)F + hydrogen ([H][H]) = CCCC(O)C=CCC(F)(F)F,-12.9
CCCC(=O)C=CCC(F)(F)F + hydrogen ([H][H]) = CCCC(=O)CCCC(F)(F)F,-29.6
CCCC(=O)C=CCC(F)(F)F + hydroxylamine (NO) = CCCC(C=CCC(F)(F)F)=NO + water (O),-12.7
CCCC(=O)C=CCC(F)(F)F + bromine (BrBr) = CCCC(=O)C(Br)C(Br)CC(F)(F)F,-22.7
CC(=O)Oc1ccnc(OC(C)=O)c1 + chlorine (ClCl) = CC(=O)Oc1ccnc(OC(=O)CCl)c1 + hydrogen chloride (Cl),-22.7
CC(=O)Oc1ccnc(OC(C)=O)c1 + water (O) = acetic acid (CC(=O)O) + CC(=O)Oc1cc(O)ccn1,-3.8
CC(=O)Oc1ccnc(OC(C)=O)c1 + chlorine (ClCl) = CC(=O)Oc1cc(OC(C)=O)c(Cl)cn1 + hydrogen chloride (Cl),-26.9
CC(=O)Oc1ccnc(OC(C)=O)c1 + chlorine (ClCl) = CC(=O)Oc1cc(OC(=O)CCl)ccn1 + hydrogen chloride (Cl),-22.3
N#CC(O)(Cc1cccs1)c1ccco1 + chlorine (ClCl) = N#CC(O)(Cc1sccc1Cl)c1ccco1 + hydrogen chloride (Cl),-27.9
N#CC(O)(Cc1cccs1)c1ccco1 + methane (C) = hydrogen cyanide (C#N) + CC(O)(Cc1cccs1)c1ccco1,0.7
N#CC(O)(Cc1cccs1)c1ccco1 + nitric acid (O[N+](=O)[O-]) = N#CC(O)(Cc1cc([N+](=O)[O-])cs1)c1ccco1 + water (O),-29.2
N#CC(O)(Cc1cccs1)c1ccco1 + water (O) = NC(=O)C(O)(Cc1cccs1)c1ccco1,-25.0
2-fluoromethylthiophene (FCc1cccs1) + chlorine (ClCl) = FC(Cl)c1cccs1 + hydrogen chloride (Cl),-30.7
2-fluoromethylthiophene (FCc1cccs1) + nitric acid (O[N+](=O)[O-]) = O=[N+]([O-])c1csc(CF)c1 + water (O),-28.3
2-fluoromethylthiophene (FCc1cccs1) + methane (C) = fluoromethane (CF) + 2-methylthiophene (Cc1cccs1),2.3
2-fluoromethylthiophene (FCc1cccs1) + nitric acid (O[N+](=O)[O-]) = O=[N+]([O-])c1ccsc1CF + water (O),-30.4
NC(=O)c1cccc(C(=O)OCC=O)c1 + methane (C) = formaldehyde (C=O) + CCOC(=O)c1cccc(C(N)=O)c1,6.9
NC(=O)c1cccc(C(=O)OCC=O)c1 + methane (C) = acetaldehyde (CC=O) + COC(=O)c1cccc(C(N)=O)c1,1.6
NC(=O)c1cccc(C(=O)OCC=O)c1 + hydrogen ([H][H]) = NC(=O)c1cccc(C(=O)OCCO)c1,-20.2
NC(=O)c1cccc(C(=O)OCC=O)c1 + hydroxylamine (NO) = NC(=O)c1cccc(C(=O)OCC=NO)c1 + water (O),-12.9
CN(C)c1ccsn1 + nitric acid (O[N+](=O)[O-]) = CN(C)c1cc([N+](=O)[O-])sn1 + water (O),-24.3
CN(C)c1ccsn1 + chlorine (ClCl) = CN(CCl)c1ccsn1 + hydrogen chloride (Cl),-32.7
CN(C)c1ccsn1 + chlorine (ClCl) = CN(C)c1nscc1Cl + hydrogen chloride (Cl),-25.1
CN(C)c1ccsn1 + chlorine (ClCl) = CN(C)c1cc(Cl)sn1 + hydrogen chloride (Cl),-25.7
OC1CCCC(Br)O1 + chlorine (ClCl) = OC1CC(Cl)CC(Br)O1 + hydrogen chloride (Cl),-28.0
OC1CCCC(Br)O1 + hydrogen chloride (Cl) = OC1CCCC(Cl)O1 + hydrogen bromide (Br),1.8
OC1CCCC(Br)O1 = OC1CCC=CO1 + hydrogen bromide (Br),16.0
OC1CCCC(Br)O1 + chlorine (ClCl) = OC1CCC(Cl)C(Br)O1 + hydrogen chloride (Cl),-29.1